## Calculated isomers of C9H15NO (gas phase, 298.15 K, ±0.9 kJ/mol)

isomer	ΔH relative to the lowest isomer listed (kJ/mol)
CC(=O)/N=C/C=C/C(C)(C)C	0
CC(=O)/N=C\C=C\C(C)(C)C	7
CC(=O)/N=C/C=C\C(C)(C)C	21
CC(=O)/N=C\C=C/C(C)(C)C	30